Conformers (computed, isolated molecules, atoms numbered as in the SMILES, hydrogens last, ±0.1 kcal/mol)

C#C[C@@H]1N[C@@](/C=N\O)([N+](=O)[O-])CC[C@H]1NC(C)=O:

conformer: shape, relative energy (kcal/mol)
1: N4-C5-C6-N7 61°; C6-N7-O8-H23 177°; N4-C5-N9-O10 8°; C13-C14-N15-C16 -79°; C14-N15-C16-C17 -172°; C2 on C3 equatorial; C6 on C5 equatorial; N9 on C5 axial; N15 on C14 equatorial; hydrogen bond N4-H···O8 2.21 Å, 0.00
2: N4-C5-C6-N7 61°; C6-N7-O8-H23 177°; N4-C5-N9-O10 5°; C13-C14-N15-C16 63°; C14-N15-C16-C17 170°; C2 on C3 equatorial; C6 on C5 equatorial; N9 on C5 axial; N15 on C14 equatorial; hydrogen bond N4-H···O8 2.21 Å, 1.52
3: N4-C5-C6-N7 168°; C6-N7-O8-H23 -176°; N4-C5-N9-O10 120°; C13-C14-N15-C16 -125°; C14-N15-C16-C17 179°; C2 on C3 equatorial; C6 on C5 equatorial; N9 on C5 axial; N15 on C14 equatorial, 1.66
4: N4-C5-C6-N7 169°; C6-N7-O8-H23 -176°; N4-C5-N9-O10 -54°; C13-C14-N15-C16 65°; C14-N15-C16-C17 176°; C2 on C3 equatorial; C6 on C5 equatorial; N9 on C5 axial; N15 on C14 equatorial, 2.55
5: N4-C5-C6-N7 -45°; C6-N7-O8-H23 15°; N4-C5-N9-O10 164°; C13-C14-N15-C16 63°; C14-N15-C16-C17 177°; C2 on C3 equatorial; C6 on C5 equatorial; N9 on C5 axial; N15 on C14 equatorial; hydrogen bond O8-H···N4 1.86 Å, 2.73

C#C[C@@H]1N[C@](/C=N/O)([N+](=O)[O-])CC[C@@H]1NC(C)=O:

1: N4-C5-C6-N7 138°; C6-N7-O8-H23 180°; N4-C5-N9-O10 48°; C13-C14-N15-C16 161°; C14-N15-C16-C17 176°; C2 on C3 axial; C6 on C5 equatorial; N9 on C5 axial; N15 on C14 equatorial, 0.00
2: N4-C5-C6-N7 -8°; C6-N7-O8-H23 180°; N4-C5-N9-O10 -158°; C13-C14-N15-C16 80°; C14-N15-C16-C17 179°; C2 on C3 equatorial; C6 on C5 axial; N9 on C5 equatorial; N15 on C14 axial, 1.97
3: N4-C5-C6-N7 132°; C6-N7-O8-H23 -179°; N4-C5-N9-O10 46°; C13-C14-N15-C16 84°; C14-N15-C16-C17 178°; C2 on C3 equatorial; C6 on C5 axial; N9 on C5 equatorial; N15 on C14 axial, 2.40
4: N4-C5-C6-N7 8°; C6-N7-O8-H23 180°; N4-C5-N9-O10 -8°; C13-C14-N15-C16 128°; C14-N15-C16-C17 171°; hydrogen bond N15-H···O10 2.17 Å, 4.06
5: N4-C5-C6-N7 8°; C6-N7-O8-H23 180°; N4-C5-N9-O10 -178°; C13-C14-N15-C16 79°; C14-N15-C16-C17 -175°; hydrogen bond N15-H···O11 2.24 Å, 4.13

OCC=C=CC1CC1:

1: H9-O1-C2-C3 57°; O1-C2-C3-C4 -121°; C4-C5-C6-C7 -146°, 0.00
2: H9-O1-C2-C3 -21°; O1-C2-C3-C4 5°; C4-C5-C6-C7 -146°, 0.19
3: H9-O1-C2-C3 -58°; O1-C2-C3-C4 119°; C4-C5-C6-C7 -10°, 0.20
4: H9-O1-C2-C3 57°; O1-C2-C3-C4 -117°; C4-C5-C6-C7 -81°, 0.21

CS(=O)(=O)[C@@H]1C[C@@H]2CCCC[C@@H]2[C@@H]1/C=N/O:

1: C1-S2-C5-C6 -170°; C12-C13-C14-N15 121°; C14-N15-O16-H35 178°; C6 on C7 axial; C13 on C12 equatorial, 0.00
2: C1-S2-C5-C6 -59°; C12-C13-C14-N15 109°; C14-N15-O16-H35 -178°; C6 on C7 axial; C13 on C12 equatorial, 1.20
3: C1-S2-C5-C6 170°; C12-C13-C14-N15 120°; C14-N15-O16-H35 -179°, 3.68
4: C1-S2-C5-C6 58°; C12-C13-C14-N15 109°; C14-N15-O16-H35 -176°; C6 on C7 axial; C13 on C12 equatorial, 4.73

CS(=O)(=O)[C@@H]1C[C@@H]2CCCC[C@@H]2[C@@H]1/C=N\O:

1: C1-S2-C5-C6 -58°; C12-C13-C14-N15 78°; C14-N15-O16-H35 177°; C6 on C7 axial; C13 on C12 equatorial, 0.00
2: C1-S2-C5-C6 172°; C12-C13-C14-N15 104°; C14-N15-O16-H35 179°; C6 on C7 equatorial; C13 on C12 axial, 1.42
3: C1-S2-C5-C6 -67°; C12-C13-C14-N15 94°; C14-N15-O16-H35 175°; C6 on C7 equatorial; C13 on C12 axial, 2.70
4: C1-S2-C5-C6 63°; C12-C13-C14-N15 62°; C14-N15-O16-H35 177°; C6 on C7 axial; C13 on C12 equatorial, 2.72
5: C1-S2-C5-C6 168°; C12-C13-C14-N15 101°; C14-N15-O16-H35 179°, 2.79

CS(=O)(=O)[C@@H]1C[C@@H]2CCCC[C@H]2[C@H]1/C=N\O:

1: C1-S2-C5-C6 -171°; C12-C13-C14-N15 -169°; C14-N15-O16-H35 178°; C6 on C7 equatorial; C13 on C12 equatorial, 0.00
2: C1-S2-C5-C6 -61°; C12-C13-C14-N15 -93°; C14-N15-O16-H35 -175°; C6 on C7 equatorial; C13 on C12 equatorial, 1.55
3: C1-S2-C5-C6 -66°; C12-C13-C14-N15 -175°; C14-N15-O16-H35 177°; C6 on C7 equatorial; C13 on C12 equatorial, 2.33
4: C1-S2-C5-C6 -64°; C12-C13-C14-N15 67°; C14-N15-O16-H35 179°; C6 on C7 equatorial; C13 on C12 equatorial, 2.42
5: C1-S2-C5-C6 66°; C12-C13-C14-N15 -93°; C14-N15-O16-H35 -175°; C6 on C7 equatorial; C13 on C12 equatorial, 2.61